**Computed conformers (gas phase, atoms numbered as in the SMILES, hydrogens last, ±0.1 kcal/mol)**

**Cc1ncnc(O)c1CCc1nnc2nnncc2n1**

conformer: shape | relative energy (kcal/mol)
1: N5-C6-O7-H25 -4°; C6-C8-C9-C10 90°; C8-C9-C10-C11 -63°; C9-C10-C11-N12 -81° | 0.00
2: N5-C6-O7-H25 -1°; C6-C8-C9-C10 73°; C8-C9-C10-C11 61°; C9-C10-C11-N12 81° | 0.28
3: N5-C6-O7-H25 0°; C6-C8-C9-C10 68°; C8-C9-C10-C11 53°; C9-C10-C11-N12 71° | 0.43
4: N5-C6-O7-H25 -1°; C6-C8-C9-C10 89°; C8-C9-C10-C11 -67°; C9-C10-C11-N12 94° | 0.64

**Cc1ncnc(O)c1[Si@@](C)(CF)[C@@H](NCc1ccnnc1)C(N)=O**

1: N5-C6-O7-H29 -1°; C6-C8-Si9-C10 -164°; C8-Si9-C11-F12 -174°; C8-Si9-C13-N14 -80°; Si9-C13-N14-C15 -89° | 0.00
2: N5-C6-O7-H29 0°; C6-C8-Si9-C10 19°; C8-Si9-C11-F12 99°; C8-Si9-C13-N14 49°; Si9-C13-N14-C15 -159° | 0.96
3: N5-C6-O7-H29 -3°; C6-C8-Si9-C10 51°; C8-Si9-C11-F12 -171°; C8-Si9-C13-N14 -161°; Si9-C13-N14-C15 -147° | 2.31
4: N5-C6-O7-H29 1°; C6-C8-Si9-C10 57°; C8-Si9-C11-F12 -72°; C8-Si9-C13-N14 150°; Si9-C13-N14-C15 -89° | 2.71
5: N5-C6-O7-H29 2°; C6-C8-Si9-C10 39°; C8-Si9-C11-F12 -161°; C8-Si9-C13-N14 83°; Si9-C13-N14-C15 -154° | 3.45

**Cc1ncnc(O)c1[Si@@](C)(CF)[C@H](NCc1ccnnc1)C(N)=O**

1: N5-C6-O7-H29 -4°; C6-C8-Si9-C10 63°; C8-Si9-C11-F12 65°; C8-Si9-C13-N14 -39°; Si9-C13-N14-C15 156° | 0.00
2: N5-C6-O7-H29 5°; C6-C8-Si9-C10 -161°; C8-Si9-C11-F12 170°; C8-Si9-C13-N14 52°; Si9-C13-N14-C15 163° | 2.07
3: N5-C6-O7-H29 5°; C6-C8-Si9-C10 -169°; C8-Si9-C11-F12 109°; C8-Si9-C13-N14 -146°; Si9-C13-N14-C15 143° | 2.10
4: N5-C6-O7-H29 -9°; C6-C8-Si9-C10 72°; C8-Si9-C11-F12 59°; C8-Si9-C13-N14 -53°; Si9-C13-N14-C15 173° | 2.19
5: N5-C6-O7-H29 -7°; C6-C8-Si9-C10 155°; C8-Si9-C11-F12 60°; C8-Si9-C13-N14 -171°; Si9-C13-N14-C15 162° | 2.85